Calculated positions (Å) and forces (eV/Å, ±0.009), distorted molecules. Atoms in the order of the SMILES, hydrogens last

**C=C/C=C(/C=C)C(=O)N(C)C**

Energy above the relaxed shape: 1.529 eV

atom x y z Fx Fy Fz
C1 1.826 0.779 -3.216 -3.494 2.789 3.155
C2 0.911 0.574 -2.149 4.290 -2.435 -4.367
C3 0.806 -0.760 -1.549 2.818 3.418 -4.074
C4 0.019 -0.908 -0.579 -3.887 -3.007 5.696
C5 -0.006 -2.215 0.109 -2.698 -1.484 2.722
C6 -0.908 -2.574 1.151 2.515 0.520 -2.963
C7 -1.018 0.089 -0.066 0.459 0.865 -1.612
O8 -2.046 0.280 -0.740 1.087 -0.251 1.483
N9 -0.626 0.812 1.030 0.305 -0.659 -1.016
C10 -1.483 1.834 1.549 -0.622 2.383 -3.743
C11 0.670 0.656 1.703 -0.727 1.894 0.776
H12 2.539 0.066 -3.425 1.351 -1.365 -0.805
H13 1.856 1.826 -3.630 0.234 -1.495 0.198
H14 0.279 1.338 -1.935 -1.884 1.865 0.938
H15 1.449 -1.523 -1.931 0.259 -0.417 -0.015
H16 0.624 -3.048 -0.205 0.153 0.552 -0.323
H17 -1.599 -1.850 1.498 -0.618 0.434 0.427
H18 -0.967 -3.598 1.519 0.200 0.414 -0.037
H19 -2.473 1.838 0.978 1.598 0.002 0.457
H20 -1.738 1.615 2.497 -0.595 -0.487 3.549
H21 -1.017 2.898 1.479 -0.643 -1.833 0.117
H22 1.322 -0.081 1.292 0.082 -0.434 -0.489
H23 0.427 0.404 2.736 0.356 -0.112 0.101
H24 1.194 1.664 1.729 -0.537 -1.157 -0.174

Bond to hydrogen, length, relaxed length, force on H away from its neighbour:
C1–H12 1.030 1.082 2.044
C1–H13 1.126 1.080 -1.456
C2–H14 1.014 1.084 2.776
C3–H15 1.068 1.085 0.459
C5–H16 1.091 1.085 -0.240
C6–H17 1.059 1.082 0.840
C6–H18 1.090 1.080 -0.412
C10–H19 1.143 1.083 -1.613
C10–H20 1.006 1.092 3.602
C10–H21 1.164 1.091 -1.941
C11–H22 1.066 1.084 0.539
C11–H23 1.091 1.091 0.042
C11–H24 1.136 1.092 -1.278

**CS/C(C)=C/CF**

Energy above the relaxed shape: 3.756 eV

atom x y z Fx Fy Fz
C1 -0.709 -1.199 -2.292 -3.479 4.869 0.774
S2 0.624 -1.070 -1.187 5.310 -8.514 -10.215
C3 0.250 -0.199 -0.063 -3.248 6.590 8.777
C4 -1.006 -0.273 0.584 -3.809 0.622 3.687
C5 1.202 0.404 0.595 4.946 2.442 0.049
C6 1.305 1.205 1.824 4.650 -0.446 -0.026
F7 1.553 2.532 1.655 -0.862 2.376 -1.653
H8 -1.060 -0.111 -2.574 1.156 -1.335 0.150
H9 -0.754 -1.640 -3.228 1.126 -1.562 -1.315
H10 -1.634 -1.381 -1.781 -0.413 -1.208 0.501
H11 -1.818 0.122 0.012 -0.648 -0.214 -0.684
H12 -1.188 0.277 1.601 1.070 -0.562 -1.844
H13 -1.182 -1.295 0.888 -0.510 -0.479 -0.359
H14 2.158 0.444 0.086 0.215 -0.200 -0.294
H15 0.489 1.070 2.332 -4.629 -0.226 3.280
H16 2.199 1.136 2.520 -0.877 -2.152 -0.827

Bond to hydrogen, length, relaxed length, force on H away from its neighbour:
C1–H8 1.177 1.087 -1.614
C1–H9 1.036 1.087 1.805
C1–H10 1.072 1.086 0.800
C4–H11 1.069 1.090 0.779
C4–H12 1.170 1.086 -2.033
C4–H13 1.081 1.090 0.435
C5–H14 1.084 1.083 0.320
C6–H15 0.971 1.086 5.640
C6–H16 1.135 1.089 -1.067

**C=C(C)[C@H]1C=C[C@H](B(O)O)C=C1**

Energy above the relaxed shape: 2.583 eV

atom x y z Fx Fy Fz
C1 -2.639 -0.746 2.160 -0.058 -0.039 0.042
C2 -1.416 -0.829 1.635 0.037 0.156 0.035
C3 -0.374 -1.767 2.164 -0.019 -0.028 0.008
C4 -1.011 0.040 0.458 -1.166 0.055 0.898
C5 0.129 0.949 0.834 -0.084 -0.047 0.003
C6 1.265 1.051 0.144 1.000 1.250 0.618
C7 1.533 0.316 -1.140 1.683 3.142 1.871
B8 1.603 1.410 -2.292 -0.178 0.004 -0.178
O9 2.765 2.094 -2.467 -0.021 -0.072 0.071
O10 0.531 1.715 -3.075 0.040 -0.019 0.092
C11 0.428 -0.511 -1.167 6.401 -6.280 -10.910
C12 -0.662 -0.813 -0.733 -7.303 -0.011 5.070
H13 -2.933 -1.361 3.000 -0.014 -0.017 -0.003
H14 -3.377 -0.062 1.762 0.006 0.012 0.006
H15 0.524 -1.221 2.456 0.009 0.007 0.006
H16 -0.744 -2.319 3.026 0.006 0.002 -0.022
H17 -0.071 -2.481 1.396 0.004 -0.004 0.008
H18 -1.885 0.654 0.210 -0.014 0.062 0.078
H19 -0.001 1.531 1.738 0.016 -0.012 -0.018
H20 2.040 1.726 0.488 -0.035 0.084 0.172
H21 2.518 -0.158 -1.083 -0.304 -0.335 -0.038
H22 2.685 2.770 -3.146 -0.012 -0.043 0.024
H23 -0.232 1.174 -2.860 -0.009 -0.022 -0.048
H24 0.656 -1.389 -2.246 -0.454 2.116 2.486
H25 -1.386 -1.572 -1.010 0.467 0.040 -0.270

Bond to hydrogen, length, relaxed length, force on H away from its neighbour:
C1–H13 1.082 1.082 0.011
C1–H14 1.082 1.082 0.001
C3–H15 1.091 1.091 0.013
C3–H16 1.088 1.088 -0.020
C3–H17 1.092 1.092 -0.002
C4–H18 1.097 1.097 0.028
C5–H19 1.083 1.083 -0.023
C6–H20 1.084 1.084 0.082
C7–H21 1.095 1.095 -0.130
O9–H22 0.961 0.961 -0.046
O10–H23 0.960 0.960 0.009
C11–H24 1.410 1.084 -3.294
C12–H25 1.085 1.085 -0.271